# Calculated reaction energies (gas phase, 298.15 K, from a machine-learned potential, ±3 kJ/mol)

| reaction | type | heat of reaction (kJ/mol) |
| --- | --- | --- |
| CC(=O)CC(Cl)C1CC1 + C -> CC(=O)CCCl + CC1CC1 | exchange of groups with methane | 25.7 |
| CC(=O)CC(Cl)C1CC1 + CO -> COC(C)(O)CC(Cl)C1CC1 | addition of methanol to the carbonyl group | -41.5 |
| CC(=O)CC(Cl)C1CC1 + ClCl -> CC(=O)C(Cl)C(Cl)C1CC1 + Cl | chlorination of a saturated carbon | -113.6 |
| CC(=O)CC(Cl)C1CC1 + O -> CC(O)(O)CC(Cl)C1CC1 | hydration of the carbonyl group | -27.1 |